# Bonds broken and formed, calculated (isolated molecules, 298.15 K, bond dissociation enthalpies in kcal/mol, ±0.4 kcal/mol)

C#CCC#N (cyanomethylacetylene) + BrBr (bromine) → N#CCC#CBr + Br (hydrogen bromide); broken C-H in C#CCC#N (cyanomethylacetylene) 134.2, Br-Br in BrBr (bromine) 46.0; formed C-Br in N#CCC#CBr 96.2, H-Br in Br (hydrogen bromide) 87.2; ΔH 180.2 - 183.4 = -3.2 kcal/mol

C#CCC(C)=O ((2-oxopropyl)acetylene) + Cl (hydrogen chloride) → CC(=O)Cl (acetyl chloride) + C#CC (propyne); broken C-C in C#CCC(C)=O ((2-oxopropyl)acetylene) 71.3, Cl-H in Cl (hydrogen chloride) 103.0; formed C-Cl in CC(=O)Cl (acetyl chloride) 84.2, C-H in C#CC (propyne) 91.5; ΔH 174.3 - 175.7 = -1.4 kcal/mol

C#CCCl (chloromethylacetylene) + ClCl (chlorine) → ClCCl (dichloromethane) + C#CCl (chloroacetylene); broken C-C in C#CCCl (chloromethylacetylene) 119.9, Cl-Cl in ClCl (chlorine) 57.8; formed C-Cl in ClCCl (dichloromethane) 78.8, C-Cl in C#CCl (chloroacetylene) 109.6; ΔH 177.7 - 188.4 = -10.7 kcal/mol